Computed bonds broken and formed (gas phase, 298.15 K, bond dissociation enthalpies in kcal/mol, machine-learned potential, ±0.5 kcal/mol)

CC(=O)NC1COC(C=O)C1 + ClCl -> Cl + O=CC1CC(NC(=O)CCl)CO1
Broken: H-C in CC(=O)NC1COC(C=O)C1 98.4, Cl-Cl in ClCl 57.8
Formed: H-Cl in Cl 103.0, C-Cl in O=CC1CC(NC(=O)CCl)CO1 79.7
ΔH = 156.2 - 182.7 = -26.5 kcal/mol

C#Cc1cccc(C(=O)NCS)c1 + C -> C#Cc1cccc(C(=O)NCSC)c1 + [H][H]
Broken: S-H in C#Cc1cccc(C(=O)NCS)c1 88.6, C-H in C 104.7
Formed: S-C in C#Cc1cccc(C(=O)NCSC)c1 75.1, H-H in [H][H] 104.1
ΔH = 193.3 - 179.2 = 14.1 kcal/mol

CC(C)c1ccc(Br)[nH]1 + N -> CN + CCc1ccc(Br)[nH]1
Broken: C-C in CC(C)c1ccc(Br)[nH]1 74.2, N-H in N 107.2
Formed: C-N in CN 84.2, C-H in CCc1ccc(Br)[nH]1 84.9
ΔH = 181.4 - 169.1 = 12.3 kcal/mol

C=COCC=CCC + OO -> O + C=C(O)OCC=CCC
Broken: H-C in C=COCC=CCC 109.8, O-O in OO 50.1
Formed: H-O in O 118.6, C-O in C=C(O)OCC=CCC 113.3
ΔH = 159.9 - 231.9 = -72.0 kcal/mol